**Reaction enthalpies from bond strengths (computed, isolated molecules, 298.15 K, bond dissociation enthalpies in kJ/mol, machine-learned potential, ±2 kJ/mol)**

BCc1ccc([N+](=O)[O-])cc1 + methane (C) → BCc1ccc(C)cc1 + O=[NH+][O-]; broken C-N in BCc1ccc([N+](=O)[O-])cc1 308.4, C-H in methane (C) 438.0; formed C-C in BCc1ccc(C)cc1 433.3, N-H in O=[NH+][O-] 294.5; ΔH 746.4 - 727.8 = 18.6 kJ/mol

NCCNC(=O)c1ccccc1 + ammonia (N) → carbamoylbenzene (NC(=O)c1ccccc1) + NCCN; broken C-N in NCCNC(=O)c1ccccc1 405.7, N-H in ammonia (N) 448.6; formed C-N in carbamoylbenzene (NC(=O)c1ccccc1) 409.6, N-H in NCCN 415.8; ΔH 854.3 - 825.4 = 28.9 kJ/mol